Calculated vibrations (gas phase, harmonic):

**O=C1N[C@H](c2ccccc2)[C@@H]1Br, C9H8BrNO**

Frequencies (harmonic, cm-1): 34, 44, 64, 144, 177, 226, 322, 347, 407, 414, 481, 527, 583, 625, 640, 709, 725, 767, 795, 861, 871, 922, 942, 991, 996, 1009, 1018, 1031, 1053, 1104, 1152, 1175, 1184, 1199, 1210, 1242, 1282, 1319, 1351, 1383, 1398, 1491, 1535, 1637, 1655, 1869, 3055, 3144, 3170, 3184, 3192, 3200, 3210, 3622
Zero-point energy: 4.134 eV
Entropy at 298.15 K (vibrations below 60 cm^-1 counted as 60): 433.0 J/(mol K)
Rotational constants (GHz): 1.114, 0.511, 0.420

**CN1CCO[C@H](C#N)C1, C6H10N2O**

Frequencies (harmonic, cm-1): 100, 123, 205, 245, 279, 327, 355, 393, 415, 442, 563, 599, 737, 800, 849, 890, 940, 1013, 1051, 1077, 1094, 1113, 1156, 1177, 1191, 1245, 1270, 1308, 1334, 1350, 1367, 1381, 1413, 1425, 1462, 1485, 1496, 1503, 1508, 1513, 2288, 2934, 2941, 2951, 3035, 3083, 3084, 3089, 3099, 3130, 3133
Zero-point energy: 4.399 eV
Entropy at 298.15 K (vibrations below 60 cm^-1 counted as 60): 371.9 J/(mol K)
Rotational constants (GHz): 2.481, 1.426, 1.159

**C[C@H](c1ccc2nc(Cl)nnc2n1)[C@@](NN)(NOC#N)S(N)(=O)=O, C10H12ClN9O3S**

Frequencies (harmonic, cm-1): 28, 31, 38, 52, 82, 90, 99, 133, 144, 168, 171, 181, 185, 208, 215, 218, 250, 263, 273, 302, 306, 336, 360, 369, 392, 408, 412, 423, 441, 473, 492, 499, 500, 509, 537, 550, 586, 591, 612, 622, 637, 655, 669, 699, 759, 766, 827, 838, 844, 876, 885, 924, 947, 978, 986, 1005, 1018, 1020, 1051, 1081, 1086, 1107, 1126, 1146, 1174, 1186, 1202, 1211, 1229, 1264, 1282, 1333, 1358, 1360, 1372, 1395, 1403, 1429, 1446, 1466, 1494, 1506, 1514, 1534, 1545, 1570, 1586, 1649, 1671, 2292, 3064, 3080, 3138, 3166, 3205, 3217, 3463, 3471, 3542, 3543, 3585, 3670
Zero-point energy: 6.949 eV
Entropy at 298.15 K (vibrations below 60 cm^-1 counted as 60): 650.2 J/(mol K)
Rotational constants (GHz): 0.472, 0.107, 0.097

**C=Cc1oc(OC)cc1Cc1ccccc1, C14H14O2**

Frequencies (harmonic, cm-1): 15, 17, 48, 88, 128, 151, 162, 176, 213, 226, 255, 279, 334, 390, 410, 461, 467, 541, 571, 605, 629, 645, 665, 689, 711, 736, 751, 757, 820, 830, 860, 909, 913, 946, 988, 997, 1003, 1005, 1019, 1037, 1050, 1082, 1104, 1116, 1171, 1173, 1189, 1199, 1213, 1224, 1242, 1297, 1315, 1316, 1342, 1352, 1370, 1442, 1465, 1476, 1480, 1490, 1502, 1517, 1532, 1610, 1634, 1647, 1653, 1697, 3034, 3039, 3081, 3105, 3161, 3170, 3171, 3174, 3180, 3186, 3195, 3207, 3258, 3270
Zero-point energy: 6.669 eV
Entropy at 298.15 K (vibrations below 60 cm^-1 counted as 60): 504.8 J/(mol K)
Rotational constants (GHz): 0.765, 0.324, 0.259